Computed geometry (gas phase, Å, at the energy minimum)

C#CCOC(=O)OCF, C5H5FO3:

Rotational constants (GHz): 4.857, 0.774, 0.752

14
C#CCOC(=O)OCF
C 0.871 3.135 0.555
C 0.656 2.072 1.078
C 0.409 0.784 1.715
O 0.755 -0.307 0.848
C -0.172 -0.590 -0.064
O -1.247 -0.076 -0.177
O 0.328 -1.566 -0.846
C -0.562 -2.062 -1.805
F -1.357 -3.011 -1.234
H 1.054 4.072 0.091
H -0.635 0.698 2.008
H 1.047 0.657 2.584
H -1.198 -1.270 -2.188
H 0.050 -2.534 -2.565

C#CCOC(=O)OCOC(C)=O, C7H8O5:

Rotational constants (GHz): 2.160, 0.372, 0.355

20
C#CCOC(=O)OCOC(C)=O
C -0.397 2.988 4.209
C -0.274 1.944 3.625
C -0.139 0.657 2.960
O 0.418 0.887 1.654
C 0.621 -0.237 0.972
O 0.377 -1.348 1.353
O 1.159 0.100 -0.210
C 1.368 -0.986 -1.093
O 0.175 -1.295 -1.771
C -0.074 -0.558 -2.893
C -1.407 -0.920 -3.467
O 0.690 0.255 -3.332
H -0.498 3.914 4.720
H -1.105 0.166 2.857
H 0.519 -0.004 3.521
H 2.130 -0.653 -1.787
H 1.640 -1.876 -0.538
H -2.187 -0.636 -2.763
H -1.468 -1.996 -3.610
H -1.547 -0.401 -4.407

C#CCOC(=O)OC[N+](=O)[O-], C5H5NO5:

Rotational constants (GHz): 3.467, 0.522, 0.507

16
C#CCOC(=O)OC[N+](=O)[O-]
C 1.480 3.371 0.881
C 0.916 2.756 0.014
C 0.235 2.021 -1.045
O 0.639 0.640 -1.075
C 0.054 -0.112 -0.155
O -0.772 0.223 0.643
O 0.570 -1.358 -0.266
C -0.037 -2.290 0.559
N -1.363 -2.739 -0.012
O -1.908 -3.624 0.623
O -1.776 -2.205 -1.020
H 1.972 3.911 1.652
H -0.843 2.077 -0.916
H 0.511 2.406 -2.021
H 0.588 -3.173 0.591
H -0.265 -1.904 1.547

C#CCOC(=O)OCc1ccc(N)cc1, C11H11NO3:

Rotational constants (GHz): 1.647, 0.251, 0.241

26
C#CCOC(=O)OCc1ccc(N)cc1
C -4.632 2.890 1.998
C -3.812 2.037 2.221
C -2.831 0.994 2.506
O -2.654 0.110 1.393
C -1.832 0.581 0.446
O -1.228 1.619 0.499
O -1.811 -0.302 -0.544
C -0.875 0.005 -1.608
C 0.514 -0.433 -1.271
C 0.901 -1.758 -1.465
C 2.178 -2.187 -1.138
C 3.108 -1.289 -0.608
N 4.376 -1.727 -0.226
C 2.726 0.039 -0.413
C 1.445 0.458 -0.740
H -5.351 3.644 1.792
H -1.876 1.439 2.776
H -3.181 0.357 3.312
H -1.267 -0.548 -2.457
H -0.920 1.072 -1.810
H 0.193 -2.466 -1.877
H 2.461 -3.220 -1.294
H 5.076 -1.004 -0.203
H 4.702 -2.541 -0.718
H 3.436 0.744 -0.000
H 1.156 1.487 -0.572

C#CCOC(=O)OCc1ccncc1, C10H9NO3:

Rotational constants (GHz): 1.173, 0.416, 0.355

23
C#CCOC(=O)OCc1ccncc1
C 2.765 -0.508 -2.778
C 1.643 -0.878 -3.011
C 0.289 -1.345 -3.289
O -0.392 -1.733 -2.086
C -0.874 -0.707 -1.380
O -0.847 0.449 -1.707
O -1.405 -1.200 -0.262
C -1.930 -0.205 0.639
C -0.840 0.388 1.483
C -0.361 -0.290 2.600
C 0.660 0.283 3.347
N 1.216 1.463 3.059
C 0.749 2.105 1.986
C -0.266 1.614 1.171
H 3.751 -0.177 -2.566
H 0.314 -2.247 -3.894
H -0.282 -0.573 -3.799
H -2.444 0.562 0.065
H -2.642 -0.751 1.251
H -0.771 -1.249 2.884
H 1.049 -0.225 4.220
H 1.210 3.058 1.765
H -0.591 2.168 0.302

C=C(C)COC(=O)OCC(C)=O, C8H12O4:

Rotational constants (GHz): 2.591, 0.389, 0.373

24
C=C(C)COC(=O)OCC(C)=O
C 1.214 3.811 1.528
C 0.349 2.953 0.986
C -1.137 3.102 1.090
C 0.845 1.787 0.192
O 0.294 0.593 0.787
C 0.553 -0.515 0.109
O 1.208 -0.604 -0.896
O -0.020 -1.539 0.754
C 0.065 -2.762 0.052
C -0.843 -2.785 -1.166
C -0.733 -4.019 -2.019
O -1.586 -1.868 -1.415
H 2.281 3.664 1.441
H 0.872 4.683 2.068
H -1.576 2.221 1.557
H -1.401 3.980 1.675
H -1.584 3.195 0.098
H 1.931 1.723 0.200
H 0.505 1.837 -0.842
H -0.256 -3.532 0.752
H 1.090 -2.968 -0.258
H -1.552 -4.047 -2.730
H -0.735 -4.920 -1.405
H 0.214 -3.989 -2.558